Conformers (calculated, isolated molecules, atoms numbered as in the SMILES, hydrogens last, ±0.1 kcal/mol)

**COC(=O)/C=C\C=C\N**

conformer,shape,ΔE (kcal/mol)
1,C1-O2-C3-O4 0°; O2-C3-C5-C6 -179°; C5-C6-C7-C8 -179°; C7-C8-N9-H17 -16°,0.00
2,C1-O2-C3-O4 -1°; O2-C3-C5-C6 -1°; C5-C6-C7-C8 -179°; C7-C8-N9-H17 17°,2.01
3,C1-O2-C3-O4 0°; O2-C3-C5-C6 178°; C5-C6-C7-C8 3°; C7-C8-N9-H17 15°,4.32

**O=S(=O)(NC1CCC1)c1nnoc1CSc1cnno1**

conformer,shape,ΔE (kcal/mol)
1,O1-S2-N4-C5 -39°; S2-N4-C5-C6 -102°; O1-S2-C9-N10 58°; O12-C13-C14-S15 75°; C13-C14-S15-C16 71°; hydrogen bond N4-H···N19 2.19 Å,0.00
2,O1-S2-N4-C5 -36°; S2-N4-C5-C6 83°; O1-S2-C9-N10 59°; O12-C13-C14-S15 76°; C13-C14-S15-C16 70°; hydrogen bond N4-H···N19 2.21 Å,1.36
3,O1-S2-N4-C5 177°; S2-N4-C5-C6 162°; O1-S2-C9-N10 174°; O12-C13-C14-S15 60°; C13-C14-S15-C16 59°,2.60
4,O1-S2-N4-C5 -180°; S2-N4-C5-C6 164°; O1-S2-C9-N10 72°; O12-C13-C14-S15 61°; C13-C14-S15-C16 65°,2.67
5,O1-S2-N4-C5 44°; S2-N4-C5-C6 -66°; O1-S2-C9-N10 -163°; O12-C13-C14-S15 93°; C13-C14-S15-C16 -66°,4.22

**C=C[C@@H](S/C=C\CF)C(N)=O**

conformer,shape,ΔE (kcal/mol)
1,C1-C2-C3-S4 0°; C2-C3-S4-C5 -173°; C3-S4-C5-C6 -154°; C5-C6-C7-F8 132°; C2-C3-C9-N10 -97°,0.00
2,C1-C2-C3-S4 109°; C2-C3-S4-C5 62°; C3-S4-C5-C6 -150°; C5-C6-C7-F8 140°; C2-C3-C9-N10 151°,0.05
3,C1-C2-C3-S4 121°; C2-C3-S4-C5 -180°; C3-S4-C5-C6 153°; C5-C6-C7-F8 -140°; C2-C3-C9-N10 -78°,0.06
4,C1-C2-C3-S4 109°; C2-C3-S4-C5 -67°; C3-S4-C5-C6 150°; C5-C6-C7-F8 -140°; C2-C3-C9-N10 -179°,0.71

**O=CN(c1cn[nH]c1/C=C/n1nccn1)S(=O)(=O)[C@@H]1CCCN1**

conformer,shape,ΔE (kcal/mol)
1,O1-C2-N3-C4 3°; C2-N3-C4-C5 115°; N7-C8-C9-C10 173°; C9-C10-N11-N12 -3°; C2-N3-S16-O17 -21°,0.00
2,O1-C2-N3-C4 0°; C2-N3-C4-C5 113°; N7-C8-C9-C10 24°; C9-C10-N11-N12 177°; C2-N3-S16-O17 -16°,1.15
3,O1-C2-N3-C4 -2°; C2-N3-C4-C5 124°; N7-C8-C9-C10 39°; C9-C10-N11-N12 1°; C2-N3-S16-O17 -9°,2.36
4,O1-C2-N3-C4 -175°; C2-N3-C4-C5 90°; N7-C8-C9-C10 169°; C9-C10-N11-N12 179°; C2-N3-S16-O17 176°; hydrogen bond N23-H···O1 2.01 Å,3.58
5,O1-C2-N3-C4 -2°; C2-N3-C4-C5 -82°; N7-C8-C9-C10 -177°; C9-C10-N11-N12 179°; C2-N3-S16-O17 -25°,4.64

**O=CN(c1cn[nH]c1/C=C\n1nccn1)S(=O)(=O)[C@@H]1CCCN1**

conformer,shape,ΔE (kcal/mol)
1,O1-C2-N3-C4 -4°; C2-N3-C4-C5 -71°; N7-C8-C9-C10 1°; C9-C10-N11-N12 -1°; C2-N3-S16-O17 -12°; hydrogen bond N7-H···N12 1.93 Å,0.00
2,O1-C2-N3-C4 2°; C2-N3-C4-C5 114°; N7-C8-C9-C10 1°; C9-C10-N11-N12 -1°; C2-N3-S16-O17 -7°; hydrogen bond N7-H···N12 1.94 Å,0.18
3,O1-C2-N3-C4 -3°; C2-N3-C4-C5 -114°; N7-C8-C9-C10 -1°; C9-C10-N11-N12 1°; C2-N3-S16-O17 139°; hydrogen bond N7-H···N12 1.93 Å,0.59
4,O1-C2-N3-C4 9°; C2-N3-C4-C5 65°; N7-C8-C9-C10 -1°; C9-C10-N11-N12 -180°; C2-N3-S16-O17 16°; hydrogen bond N7-H···N15 1.93 Å,1.79
5,O1-C2-N3-C4 -170°; C2-N3-C4-C5 75°; N7-C8-C9-C10 -1°; C9-C10-N11-N12 -179°; C2-N3-S16-O17 45°; hydrogen bond N7-H···N15 1.93 Å; hydrogen bond N23-H···O1 2.01 Å,2.07

**C[C@@H](/C=N/[C@@H]1COC[C@H]1S(=O)(=O)CC#N)n1cnc(N(C)C)n1**

conformer,shape,ΔE (kcal/mol)
1,C1-C2-C3-N4 -105°; C3-N4-C5-C6 -127°; C8-C9-S10-O11 165°; C9-S10-C13-C14 67°; C1-C2-N16-C17 7°,0.00
2,C1-C2-C3-N4 142°; C3-N4-C5-C6 -124°; C8-C9-S10-O11 166°; C9-S10-C13-C14 68°; C1-C2-N16-C17 144°,0.05
3,C1-C2-C3-N4 -21°; C3-N4-C5-C6 -136°; C8-C9-S10-O11 48°; C9-S10-C13-C14 -57°; C1-C2-N16-C17 113°,1.15
4,C1-C2-C3-N4 -107°; C3-N4-C5-C6 26°; C8-C9-S10-O11 -64°; C9-S10-C13-C14 58°; C1-C2-N16-C17 120°,1.52
5,C1-C2-C3-N4 -19°; C3-N4-C5-C6 80°; C8-C9-S10-O11 75°; C9-S10-C13-C14 62°; C1-C2-N16-C17 104°,1.98